## Enthalpies of isomers, computed (gas phase, 298.15 K)

### C9H15F2N3O (±0.2 kcal/mol)

{"isomer": "N#CN[C@H]1CC[C@@H](C(F)F)CC[C@H]1NO", "delta_h_relative_to_the_lowest_isomer_listed_kcal_per_mol": 0.7}
{"isomer": "N#CN[C@H]1CC[C@H](C(F)F)CC[C@H]1NO", "delta_h_relative_to_the_lowest_isomer_listed_kcal_per_mol": 0.2}
{"isomer": "N#CN[C@H]1CC[C@H](C(F)F)CC[C@@H]1NO", "delta_h_relative_to_the_lowest_isomer_listed_kcal_per_mol": 0.2}
{"isomer": "N#CN[C@H]1CC[C@@H](C(F)F)CC[C@@H]1NO", "delta_h_relative_to_the_lowest_isomer_listed_kcal_per_mol": 0.0}

### C8H10N2O (±0.5 kcal/mol)

{"isomer": "C#CCC[C@](N)(C#N)[C@@H]1CO1", "delta_h_relative_to_the_lowest_isomer_listed_kcal_per_mol": 92.6}
{"isomer": "C[C@H](Cc1ccncc1)N=O", "delta_h_relative_to_the_lowest_isomer_listed_kcal_per_mol": 69.7}
{"isomer": "NCc1ccc(C(N)=O)cc1", "delta_h_relative_to_the_lowest_isomer_listed_kcal_per_mol": 3.7}
{"isomer": "CC(=O)Nc1ccc(C)cn1", "delta_h_relative_to_the_lowest_isomer_listed_kcal_per_mol": 0.0}

### C12H12BrNO3 (±0.3 kcal/mol)

{"isomer": "CC(=O)[C@H]1NC[C@]1(C=O)Oc1ccccc1Br", "delta_h_relative_to_the_lowest_isomer_listed_kcal_per_mol": 1.8}
{"isomer": "CC(=O)[C@H]1NC[C@@]1(C=O)Oc1ccccc1Br", "delta_h_relative_to_the_lowest_isomer_listed_kcal_per_mol": 0.0}

### C17H20N2O2S (±0.3 kcal/mol)

{"isomer": "O=S(=O)(C#Cc1cnc2c(c1)CC2)N[C@H]1C[C@@H]2CCCC[C@H]21", "delta_h_relative_to_the_lowest_isomer_listed_kcal_per_mol": 7.6}
{"isomer": "O=S(=O)(C#Cc1cnc2c(c1)CC2)N[C@H]1C[C@H]2CCCC[C@@H]21", "delta_h_relative_to_the_lowest_isomer_listed_kcal_per_mol": 4.5}
{"isomer": "O=S(=O)(C#Cc1cnc2c(c1)CC2)N[C@H]1C[C@H]2CCCC[C@H]21", "delta_h_relative_to_the_lowest_isomer_listed_kcal_per_mol": 0.0}
{"isomer": "O=S(=O)(C#Cc1cnc2c(c1)CC2)N[C@H]1C[C@@H]2CCCC[C@@H]21", "delta_h_relative_to_the_lowest_isomer_listed_kcal_per_mol": 0.0}

### C16H20O2 (±0.8 kcal/mol)

{"isomer": "C=C[C@H](CC(=O)O)C[C@@H](C=C)c1ccc(C)cc1", "delta_h_relative_to_the_lowest_isomer_listed_kcal_per_mol": 2.2}
{"isomer": "COc1ccccc1C(=O)[C@H]1CC[C@@H]2CCC[C@@H]21", "delta_h_relative_to_the_lowest_isomer_listed_kcal_per_mol": 0.0}

### C14H17Cl2F2NO3S (±0.3 kcal/mol)

{"isomer": "C#C[C@]1([N+](=O)[O-])[C@H](C(F)F)SO[C@H]1[C@@H](C)[C@@H]1CCC[C@@H](Cl)[C@@H]1Cl", "delta_h_relative_to_the_lowest_isomer_listed_kcal_per_mol": 1.5}
{"isomer": "C#C[C@]1([N+](=O)[O-])[C@H](C(F)F)SO[C@@H]1[C@H](C)[C@H]1CCC[C@@H](Cl)[C@H]1Cl", "delta_h_relative_to_the_lowest_isomer_listed_kcal_per_mol": 0.8}
{"isomer": "C#C[C@]1([N+](=O)[O-])[C@H](C(F)F)SO[C@@H]1[C@@H](C)[C@@H]1CCC[C@H](Cl)[C@H]1Cl", "delta_h_relative_to_the_lowest_isomer_listed_kcal_per_mol": 0.0}

### C12H20N2O2S (±0.3 kcal/mol)

{"isomer": "CN(C)[C@H]1COC[C@@H]2[C@@H]1[C@H]1CCS[C@@]12/C=N/O", "delta_h_relative_to_the_lowest_isomer_listed_kcal_per_mol": 49.4}
{"isomer": "CN(C)[C@H]1COC[C@H]2[C@H]1[C@H]1CCS[C@@]21/C=N\\O", "delta_h_relative_to_the_lowest_isomer_listed_kcal_per_mol": 6.6}
{"isomer": "CN(C)[C@H]1COC[C@@H]2[C@H]1[C@@H]1CCS[C@@]12/C=N/O", "delta_h_relative_to_the_lowest_isomer_listed_kcal_per_mol": 0.0}

### C7H10N3OP (±0.5 kcal/mol)

{"isomer": "CP(C)/C(=N\\O)c1cccnn1", "delta_h_relative_to_the_lowest_isomer_listed_kcal_per_mol": 71.0}
{"isomer": "CP(C)c1cnc(/C=N\\O)nc1", "delta_h_relative_to_the_lowest_isomer_listed_kcal_per_mol": 48.7}
{"isomer": "CC(=O)C[P@](C)c1cnncn1", "delta_h_relative_to_the_lowest_isomer_listed_kcal_per_mol": 39.9}
{"isomer": "CP(C)CC(=O)c1cnncn1", "delta_h_relative_to_the_lowest_isomer_listed_kcal_per_mol": 38.4}
{"isomer": "C[P@](CC(N)=O)c1cncnc1", "delta_h_relative_to_the_lowest_isomer_listed_kcal_per_mol": 0.0}